**Geometry (calculated, gas phase, Å, at the energy minimum)**

37
C12H22N2O
H -2.332 0.690 0.793
H -1.761 1.942 2.960
H -0.969 0.484 3.514
C 0.083 1.499 1.949
N -0.563 0.741 -0.918
H 0.638 0.218 -4.118
C 1.856 0.260 -0.556
H 2.864 1.172 1.205
C 0.762 0.310 1.307
H 0.735 1.941 2.706
H 0.670 -2.041 0.130
N -0.005 -1.442 -0.326
H -1.142 -1.631 2.315
H -0.115 2.287 1.217
C 1.822 -0.743 -2.674
O 2.535 -0.578 -1.439
H 1.852 1.288 -0.936
H -2.753 -1.850 1.706
C -2.185 0.213 1.763
H 1.358 1.351 -3.005
C 0.391 -0.061 -0.175
C -1.835 -1.279 1.546
H -2.057 -1.301 -0.582
H -0.335 1.718 -0.788
C 2.269 0.309 0.912
H 0.564 -0.552 1.940
H -1.473 -2.810 0.090
H 1.265 -1.681 -2.628
C -0.510 0.419 -2.349
C -1.223 1.056 2.615
H -1.137 1.153 -2.857
H -0.980 -0.556 -2.484
H 2.771 -0.599 1.241
C 0.859 0.381 -3.059
H -3.148 0.246 2.276
C -1.363 -1.725 0.146
H 2.592 -0.829 -3.440

Structure: C1CCN[C@]23NCCCO[C@@H]2C[C@H]3CC1

41
C14H23NOS2
H 1.704 0.313 -1.864
H -2.391 -2.382 -0.798
H -0.279 -0.431 2.075
C 2.473 2.281 -0.075
C -1.277 -0.821 1.839
O 0.335 -0.405 -0.561
S 3.093 3.426 1.200
S -0.310 -0.211 -3.073
H 0.760 -2.253 0.960
C 0.643 0.443 -1.651
H -1.150 -4.473 0.131
H -1.783 0.748 0.626
H 1.705 5.387 1.380
C 0.017 -3.015 1.204
H -2.589 -0.374 -2.137
C 0.310 1.897 -1.359
H 0.571 -4.586 -0.159
H 0.637 2.498 -2.212
H -0.384 4.097 0.316
C -1.589 -0.731 -1.945
H -1.222 -2.626 2.920
C -1.433 -2.023 -1.154
H -1.956 -0.480 2.620
H 1.024 4.029 2.287
C 0.953 2.419 -0.080
C -0.249 -3.875 -0.040
H 0.551 -2.635 -1.621
N -1.786 -0.264 0.576
H 0.991 4.466 -0.729
C 0.677 3.901 0.152
C 1.509 4.318 1.356
H 0.482 -3.663 1.948
H -0.688 -3.760 -2.156
C -1.216 -2.350 1.865
H 2.793 1.271 0.171
H -0.778 2.001 -1.301
H -2.143 -2.750 1.447
C -1.055 -0.711 -0.541
H 0.563 1.854 0.772
H 2.888 2.558 -1.045
C -0.401 -3.089 -1.345

Structure: C1CCN[C@]23O[C@H](C[C@@H]4CCSC4)S[C@H]2[C@H]3CC1

30
C10H19N
H 2.061 -0.874 -0.133
C 2.418 1.259 0.001
C 0.558 1.377 -1.816
C -2.153 -1.053 -0.513
H 0.629 -0.794 -1.685
H 0.481 2.116 0.206
H -2.889 -2.438 1.011
C -0.929 -0.148 -0.356
C -0.220 -0.830 0.820
H -1.514 -0.166 2.380
H 0.132 -1.805 0.435
H -0.768 -0.149 -2.497
H 1.287 1.312 -2.629
N 0.877 -0.096 1.427
H 2.948 -0.367 1.284
H 3.190 1.121 -0.762
C -0.111 0.008 -1.637
C 2.111 -0.098 0.637
H 1.058 -0.493 2.338
H -3.441 -0.792 1.229
C -2.587 -1.396 0.926
H -1.269 0.834 -0.010
H -0.210 2.079 -2.153
C -1.358 -1.080 1.805
C 1.220 1.994 -0.587
H 2.850 1.902 0.771
H -1.853 -1.960 -1.046
H 1.546 3.000 -0.859
H -1.124 -1.878 2.510
H -2.941 -0.582 -1.098

Structure: C1CCN[C@H]2CCC[C@@H]2CC1

33
C11H21N
C 0.687 -2.576 1.039
H 1.660 -3.068 1.127
H 0.953 2.808 0.794
H -1.196 -2.018 -1.857
C -0.972 2.814 -0.154
H -0.181 -0.845 1.974
C 0.796 -1.160 1.622
C -0.919 0.325 -0.518
H 0.895 -0.377 -1.362
H -1.246 0.528 -1.555
H -2.538 1.421 0.375
H -0.001 -3.150 1.665
C 0.261 -2.700 -0.423
C 1.369 -0.070 0.711
H 0.761 1.845 -2.094
C 0.616 0.323 -0.576
H 1.487 0.822 1.330
H -1.381 2.986 -1.154
C -1.446 1.459 0.355
H -2.492 -0.839 -0.040
N -1.485 -0.931 -0.041
C 0.550 2.858 -0.220
H 1.447 -1.216 2.499
H 1.023 -2.243 -1.052
H 0.260 -3.758 -0.693
H -1.868 -2.893 -0.485
C -1.125 -2.144 -0.765
H 0.886 3.807 -0.641
H -1.104 1.302 1.382
H -1.350 3.613 0.485
H 2.384 -0.348 0.408
C 1.089 1.703 -1.060
H 2.181 1.723 -1.071

Structure: C1CCN[C@H]2CCCC[C@H]2CC1

33
C11H21N
C -0.886 1.901 0.860
H -0.690 2.177 1.898
C 1.608 -1.922 1.046
H -2.808 2.881 0.799
H -3.730 1.437 -1.041
H 1.845 0.892 0.010
C -2.007 0.149 -1.150
H -0.034 0.906 -1.519
C -0.215 0.553 0.577
H -0.678 -0.200 1.225
H 3.196 -1.987 -0.420
H 1.889 -0.348 -1.541
C -0.505 0.140 -0.877
C 2.117 -2.163 -0.368
H 2.058 -2.669 1.703
H 1.581 -1.826 -2.413
C 1.282 0.658 0.915
C 1.422 -1.332 -1.452
N -0.016 -1.193 -1.224
H -2.252 2.252 -1.524
H 1.961 -3.219 -0.600
H -0.407 2.667 0.239
H 1.422 1.523 1.568
C -2.383 1.898 0.589
H 0.534 -2.109 1.051
H -2.467 -0.629 -0.533
C -2.657 1.491 -0.851
C 1.892 -0.546 1.636
H 1.518 -0.543 2.664
H -2.179 -0.129 -2.193
H -0.516 -1.500 -2.044
H -2.870 1.187 1.263
H 2.974 -0.398 1.706

Structure: C1CCN[C@H]2CCCC[C@@H]2CC1